Bond lengths and angles of COc1ccc(CSC(=O)C[S@@](C)=O)cc1 (computed, gas phase, atoms numbered as in the SMILES, hydrogens last):

{"bond": "C1-O2", "length_angstrom": 1.415}
{"bond": "O2-C3", "length_angstrom": 1.358}
{"bond": "C3:C4", "length_angstrom": 1.391}
{"bond": "C4:C5", "length_angstrom": 1.396}
{"bond": "C5:C6", "length_angstrom": 1.389}
{"bond": "C6-C7", "length_angstrom": 1.499}
{"bond": "C7-S8", "length_angstrom": 1.819}
{"bond": "S8-C9", "length_angstrom": 1.767}
{"bond": "C9=O10", "length_angstrom": 1.209}
{"bond": "C9-C11", "length_angstrom": 1.502}
{"bond": "C11-S12", "length_angstrom": 1.833}
{"bond": "S12-C13", "length_angstrom": 1.797}
{"bond": "S12=O14", "length_angstrom": 1.479}
{"bond": "C6:C15", "length_angstrom": 1.400}
{"bond": "C15:C16", "length_angstrom": 1.381}
{"bond": "C16:C3", "length_angstrom": 1.398}

{"angle": "C1-O2-C3", "value_degrees": 116.9}
{"angle": "O2-C3-C4", "value_degrees": 124.6}
{"angle": "O2-C3-C16", "value_degrees": 115.7}
{"angle": "C4-C3-C16", "value_degrees": 119.8}
{"angle": "C3-C4-C5", "value_degrees": 119.6}
{"angle": "C4-C5-C6", "value_degrees": 121.2}
{"angle": "C5-C6-C7", "value_degrees": 121.2}
{"angle": "C5-C6-C15", "value_degrees": 118.4}
{"angle": "C7-C6-C15", "value_degrees": 120.4}
{"angle": "C6-C7-S8", "value_degrees": 111.5}
{"angle": "C7-S8-C9", "value_degrees": 98.8}
{"angle": "S8-C9-O10", "value_degrees": 123.8}
{"angle": "S8-C9-C11", "value_degrees": 113.6}
{"angle": "O10-C9-C11", "value_degrees": 122.5}